## Computed electron affinities of radicals (isolated molecules, 298.15 K, machine-learned potential, ±3 kJ/mol)

| radical | anion | electron affinity (kJ/mol) |
| --- | --- | --- |
| [C]#CC1CCC(C(N)=O)C(OC(C)=O)C1 | [C-]#CC1CCC(C(N)=O)C(OC(C)=O)C1 | 334.4 |
| C#CC1CCC(C([NH])=O)C(OC(C)=O)C1 | C#CC1CCC(C([NH-])=O)C(OC(C)=O)C1 | 305.5 |
| C#CC1CCC(C(N)=O)C(OC([CH2])=O)C1 | C#CC1CCC(C(N)=O)C(OC([CH2-])=O)C1 | 229.4 |